**Proton affinities (calculated, isolated molecules, 298.15 K, ±0.4 kcal/mol)**

CC(=O)OCC(N)=S:

ion formed: atom; proton affinity (kcal/mol)
CC(=O)OCC(N)=[SH+]: S; 210.6

CCCC(N)=S:

CCCC(N)=[SH+]: S; 214.2

CN(C)CC(N)=S:

C[NH+](C)CC(N)=S: N; 229.0
CN(C)CC(N)=[SH+]: S; 216.8

N#CCC(N)=S:

N#CCC(N)=[SH+]: S; 199.4

NC(=S)CC1CC1:

NC(=[SH+])CC1CC1: S; 215.6

NC(=S)CC1CCC1:

NC(=[SH+])CC1CCC1: S; 215.3